**Geometry and vibrations, computed (isolated molecules, Å, at the energy minimum)**

C=C[C@@H](CN)S/C=C\c1ccc(Cl)cc1, C12H14ClNS

29
C=C[C@@H](CN)S/C=C\c1ccc(Cl)cc1 C12H14ClNS
H 0.8510 -3.6978 0.5666
C -1.6637 1.4380 -0.9484
C 1.3526 -1.7148 1.3583
C -2.4747 2.5793 -0.9045
H -1.2359 -1.1559 1.3300
C -1.4256 3.4531 -2.8679
C -0.0515 -3.4630 2.4476
C -0.6242 2.3242 -2.9554
H 3.0466 -2.3306 0.1838
Cl -1.2707 4.7051 -4.0528
C -0.9387 -0.4797 0.5376
H 0.0812 2.2270 -3.7671
S 0.6887 -0.7369 -0.0351
H -3.2013 2.6800 -0.1091
H -0.5036 -4.4440 2.4550
C 0.6946 -3.0504 1.4228
C -0.7476 1.3234 -1.9999
H -0.2232 -2.8275 3.3071
C -1.8243 0.4306 0.0983
H 3.2820 0.0516 0.4869
H -2.9815 4.4687 -1.8004
H 3.2551 -2.5027 1.9139
H -2.7786 0.4431 0.6115
C 2.8685 -1.8371 1.1416
H 3.5321 -0.1524 2.0769
H 1.1632 -1.1528 2.2754
N 3.6299 -0.6021 1.1762
H -0.1414 0.4356 -2.1011
C -2.3589 3.5880 -1.8480

Harmonic vibrations (cm^-1): 15, 25, 54, 63, 88, 105, 122, 152, 186, 222, 254, 268, 295, 323, 328, 380, 416, 432, 441, 475, 533, 596, 637, 644, 679, 702, 723, 744, 771, 836, 842, 860, 870, 912, 940, 952, 964, 966, 979, 1017, 1032, 1053, 1107, 1121, 1129, 1155, 1166, 1199, 1203, 1239, 1259, 1299, 1314, 1319, 1339, 1387, 1392, 1400, 1432, 1460, 1494, 1529, 1606, 1640, 1647, 1672, 1683, 3040, 3053, 3093, 3141, 3152, 3156, 3172, 3181, 3200, 3214, 3216, 3237, 3504, 3588
Zero-point energy: 145.9 kcal/mol
Entropy at 298.15 K (vibrations below 60 cm^-1 counted as 60): 534.8 J/(mol K)
Rotational constants (GHz): 1.098, 0.176, 0.159

C=C[C@@H](CO)S/C=C\C(=O)OC, C8H12O3S

24
C=C[C@@H](CO)S/C=C\C(=O)OC C8H12O3S
C 1.9660 -0.1606 -0.4815
H -2.6518 1.7339 -0.8424
O 1.6956 1.9661 0.5299
H -2.0507 -1.7626 1.7112
H -4.1521 -0.5370 -0.1428
O 3.7478 1.2837 -0.0952
H -1.8265 -4.0152 0.7971
O -3.4336 1.1781 -0.9052
C 2.4196 1.1294 0.0373
C -2.0200 -0.6946 -0.2090
H -1.9560 -0.9540 -1.2665
C 4.2434 2.5343 0.3922
C 0.6711 -0.5158 -0.4490
H 4.0028 2.6515 1.4454
H 5.3163 2.5004 0.2438
C -3.2952 0.1160 0.0123
H 0.3793 -1.4867 -0.8298
C -1.9801 -1.9186 0.6403
S -0.6306 0.4296 0.1911
H 2.7022 -0.8327 -0.8946
H -3.3254 0.4733 1.0480
H 3.8033 3.3567 -0.1656
C -1.8514 -3.1512 0.1495
H -1.7740 -3.3241 -0.9163

Harmonic vibrations (cm^-1): 31, 46, 70, 88, 93, 133, 149, 173, 176, 197, 266, 297, 318, 346, 367, 384, 437, 490, 566, 648, 679, 715, 732, 803, 816, 942, 949, 956, 957, 990, 1018, 1050, 1076, 1106, 1157, 1186, 1189, 1198, 1220, 1261, 1269, 1288, 1320, 1384, 1403, 1430, 1462, 1480, 1496, 1509, 1514, 1626, 1684, 1754, 3004, 3065, 3072, 3106, 3143, 3147, 3158, 3172, 3180, 3219, 3239, 3807
Zero-point energy: 120.4 kcal/mol
Entropy at 298.15 K (vibrations below 60 cm^-1 counted as 60): 498.1 J/(mol K)
Rotational constants (GHz): 1.619, 0.362, 0.311

C=C[C@@H](CO)S/C=C/C(C)=O, C8H12O2S

23
C=C[C@@H](CO)S/C=C/C(C)=O C8H12O2S
H 4.0003 -0.8889 -0.3237
H 1.5706 -2.1816 -1.6248
C 1.5166 -1.9120 -0.5758
C -0.6601 0.4278 -0.0497
H -0.6477 -0.4257 0.6201
C 3.3008 -0.1560 -0.7212
H -4.4678 1.8079 -0.3733
H 3.0836 1.7592 -0.5113
H -3.8057 2.7965 0.9177
O 3.7379 1.1021 -0.2585
H -1.8281 2.0505 -0.7558
H -4.8956 1.4447 1.3183
H 3.3342 -0.2164 -1.8149
C 1.1036 -2.8012 0.3269
H 0.8267 -3.8049 0.0402
C -1.7615 1.1892 -0.1033
C -4.1059 1.7815 0.6551
C -2.9215 0.8575 0.7575
S 0.7525 0.6771 -1.0178
H 1.8538 -0.3503 0.8443
H 1.0295 -2.5439 1.3755
C 1.9006 -0.5133 -0.2326
O -2.9170 -0.1000 1.5070

Harmonic vibrations (cm^-1): 25, 33, 61, 100, 112, 120, 133, 180, 198, 214, 275, 300, 322, 340, 422, 443, 492, 564, 599, 642, 723, 807, 847, 909, 948, 950, 975, 985, 990, 1015, 1045, 1077, 1108, 1157, 1186, 1203, 1265, 1268, 1287, 1321, 1328, 1384, 1395, 1430, 1463, 1473, 1484, 1514, 1619, 1686, 1746, 3004, 3042, 3079, 3108, 3111, 3146, 3159, 3162, 3167, 3177, 3242, 3808
Zero-point energy: 116.3 kcal/mol
Entropy at 298.15 K (vibrations below 60 cm^-1 counted as 60): 487.9 J/(mol K)
Rotational constants (GHz): 1.667, 0.426, 0.363

C=C[C@@H](CO)S/C=C\C=O, C7H10O2S

20
C=C[C@@H](CO)S/C=C\C=O C7H10O2S
C 0.9026 -1.1669 0.0371
S -0.8737 -1.0117 0.4638
C 1.8367 -0.1220 -2.0478
H 1.1138 -2.1894 0.3582
O -4.3402 1.5661 1.2330
H 1.9313 -0.1122 -3.1235
C 1.1038 -1.0556 -1.4399
H 2.3679 0.6441 -1.5008
H -2.4411 2.2562 -0.4301
O 1.6072 -0.4859 2.2616
C -3.3411 0.9114 1.0230
H 2.7967 -0.3774 0.6475
H 1.4925 0.8158 0.6517
H -0.4785 0.9247 -0.9063
C -2.3024 1.3091 0.0732
H 0.5873 -1.7995 -2.0346
C 1.7447 -0.2238 0.8849
C -1.2120 0.5684 -0.1924
H 0.6717 -0.4166 2.4767
H -3.1673 -0.0348 1.5648

Harmonic vibrations (cm^-1): 25, 74, 88, 122, 138, 156, 188, 212, 264, 349, 382, 392, 417, 447, 545, 597, 661, 715, 739, 768, 947, 973, 976, 985, 1012, 1014, 1028, 1100, 1104, 1164, 1203, 1211, 1273, 1305, 1334, 1360, 1390, 1423, 1430, 1460, 1515, 1613, 1684, 1738, 2936, 3012, 3060, 3099, 3155, 3160, 3167, 3195, 3246, 3787
Zero-point energy: 99.1 kcal/mol
Entropy at 298.15 K (vibrations below 60 cm^-1 counted as 60): 446.2 J/(mol K)
Rotational constants (GHz): 1.853, 0.590, 0.513

C=C[C@@H](CO)S/C=C/CCO, C8H14O2S

25
C=C[C@@H](CO)S/C=C/CCO C8H14O2S
C 0.2097 -1.7625 1.3360
H 1.5562 1.7625 -3.4633
H 0.6302 1.3924 -5.0195
H 0.7580 -2.4040 3.3067
C 0.2263 -0.3185 3.3483
C -0.1938 0.6106 -3.2473
O 0.4693 0.8842 2.6509
H -1.2095 2.2475 -1.2340
C -1.3386 1.1724 -1.1170
C 0.8635 -1.5308 2.6603
C 0.7104 1.2924 -3.9472
H -2.2557 0.8781 -1.6356
H -0.0994 0.9247 1.8724
C -0.1498 0.4567 -1.7611
H -1.0325 0.1461 -3.7552
H -0.7415 -2.2868 1.3243
S -0.1492 -1.3293 -1.3473
H -1.6021 -0.0196 0.3654
H 1.6074 -0.6733 0.2048
H 0.6639 -0.1939 4.3374
H -0.8479 -0.4872 3.4797
O -1.4595 0.9282 0.2731
C 0.6739 -1.2257 0.2067
H 1.9270 -1.3298 2.5316
H 0.7836 0.8654 -1.3704

Harmonic vibrations (cm^-1): 40, 55, 79, 88, 108, 140, 182, 196, 232, 253, 284, 344, 355, 384, 416, 436, 495, 510, 544, 641, 723, 797, 826, 872, 929, 947, 958, 976, 980, 1016, 1018, 1054, 1088, 1090, 1115, 1164, 1196, 1200, 1240, 1255, 1288, 1299, 1321, 1325, 1353, 1396, 1401, 1420, 1444, 1462, 1483, 1504, 1511, 1668, 1692, 3006, 3023, 3046, 3065, 3096, 3103, 3106, 3138, 3145, 3151, 3153, 3242, 3740, 3782
Zero-point energy: 132.4 kcal/mol
Entropy at 298.15 K (vibrations below 60 cm^-1 counted as 60): 478.4 J/(mol K)
Rotational constants (GHz): 1.682, 0.502, 0.443